Calculated acidities of CC(=O)NCC=NCCO (isolated molecules, 298.15 K, ±2 kJ/mol)

ion formed: atom; deprotonation enthalpy (kJ/mol)
- CC(=O)[N-]CC=NCCO: N; 1475
- [CH2-]C(=O)NCC=NCCO: C; 1552